Bond strengths of C#CCC=Cc1cccc(C(C)=O)c1 (calculated, isolated molecules, 298.15 K, machine-learned potential, ±2 kJ/mol):

bond: radicals formed | bond dissociation enthalpy (kJ/mol)
C-C: [C]#C + [CH2]C=Cc1cccc(C(C)=O)c1 | 443
C-C: C#C[CH2] + [CH]=Cc1cccc(C(C)=O)c1 | 380
C-C: [CH]=CCC#C + CC(=O)c1c[c]ccc1 | 492
C-C: C#CCC=Cc1c[c]ccc1 + C[C]=O (acetyl radical) | 410
C-C: C#CCC=Cc1cccc([C]=O)c1 + [CH3] (methyl radical) | 356
C-H: [C]#CCC=Cc1cccc(C(C)=O)c1 + [H] (hydrogen atom) | 558
C-H: C#C[CH]C=Cc1cccc(C(C)=O)c1 + [H] (hydrogen atom) | 316
C-H: C#CC[C]=Cc1cccc(C(C)=O)c1 + [H] (hydrogen atom) | 458
C-H: C#CCC=[C]c1cccc(C(C)=O)c1 + [H] (hydrogen atom) | 440
C-H: C#CCC=Cc1[c]ccc(C(C)=O)c1 + [H] (hydrogen atom) | 469
C-H: C#CCC=Cc1c[c]cc(C(C)=O)c1 + [H] (hydrogen atom) | 472
C-H: C#CCC=Cc1cc[c]c(C(C)=O)c1 + [H] (hydrogen atom) | 469
C-H: C#CCC=Cc1cccc(C([CH2])=O)c1 + [H] (hydrogen atom) | 405
C-H: C#CCC=Cc1[c]c(C(C)=O)ccc1 + [H] (hydrogen atom) | 465